Reaction thermochemistry (calculated, isolated molecules, 298.15 K, ±3 kJ/mol)

{"reaction": "CN(C)c1cc(C2CC2)n[nH]1 + [H][H] -> CCCc1cc(N(C)C)[nH]n1", "heat_of_reaction_kj_per_mol": -150, "gibbs_energy_of_reaction_kj_per_mol": -118}
{"reaction": "CN(C)c1cc(C2CC2)n[nH]1 + ClCl -> CN(C)c1cc(C2(Cl)CC2)n[nH]1 + Cl", "heat_of_reaction_kj_per_mol": -122, "gibbs_energy_of_reaction_kj_per_mol": -118}
{"reaction": "CN(C)c1cc(C=O)[nH]n1 + CN -> CN=Cc1cc(N(C)C)n[nH]1 + O", "heat_of_reaction_kj_per_mol": -26, "gibbs_energy_of_reaction_kj_per_mol": -20}
{"reaction": "CN(C)c1cc(C=O)[nH]n1 + O[N+](=O)[O-] -> CN(C)c1n[nH]c(C=O)c1[N+](=O)[O-] + O", "heat_of_reaction_kj_per_mol": -101, "gibbs_energy_of_reaction_kj_per_mol": -92}
{"reaction": "CN(C)c1cc(C=O)n[nH]1 + C#N -> CN(C)c1cc(C(O)C#N)n[nH]1", "heat_of_reaction_kj_per_mol": -43, "gibbs_energy_of_reaction_kj_per_mol": 2}